**Calculated bond dissociation enthalpies of O=Cc1ccccc1S (gas phase, 298.15 K, ±0.02 eV)**

bond  radicals formed       bond dissociation enthalpy (eV)
S-H   O=Cc1ccccc1[S] + [H]  3.624
C-S   O=Cc1[c]cccc1 + [SH]  3.863
C-H   O=[C]c1ccccc1S + [H]  3.948
C-C   [CH]=O + Sc1[c]cccc1  4.333
C-H   O=Cc1cc[c]cc1S + [H]  4.892
C-H   O=Cc1[c]cccc1S + [H]  4.901
C-H   O=Cc1ccc[c]c1S + [H]  4.927
C-H   O=Cc1c[c]ccc1S + [H]  4.937